Distorted molecules: computed positions (Å) and forces (eV/Å, ±0.009); atoms in the order of the SMILES, hydrogens last

# N#Cc1ccc(/C(CCF)=N\O)cc1

Energy above the relaxed shape: 6.497 eV

| atom | x (Å) | y (Å) | z (Å) | Fx (eV/Å) | Fy (eV/Å) | Fz (eV/Å) |
| --- | --- | --- | --- | --- | --- | --- |
| N1 | 4.849 | -0.104 | 2.207 | -10.019 | -0.144 | -3.719 |
| C2 | 3.613 | -0.143 | 1.726 | 14.378 | -0.257 | 4.838 |
| C3 | 2.418 | -0.329 | 1.142 | -1.502 | 5.700 | 10.528 |
| C4 | 1.413 | 0.352 | 1.987 | -1.932 | -2.392 | -3.839 |
| C5 | 0.170 | 0.280 | 1.488 | -0.887 | -2.285 | -6.140 |
| C6 | -0.155 | -0.330 | 0.013 | 4.329 | 1.159 | 3.424 |
| C7 | -1.484 | -0.420 | -0.535 | 2.591 | 4.202 | 2.679 |
| C8 | -2.254 | 0.905 | -0.552 | -4.232 | -8.570 | -1.392 |
| C9 | -1.683 | 1.854 | -1.262 | 8.730 | 5.459 | -4.605 |
| F10 | -1.294 | 1.408 | -2.547 | -0.851 | -0.173 | -0.353 |
| N11 | -1.960 | -1.499 | -0.810 | -3.503 | -3.554 | -1.985 |
| O12 | -1.162 | -2.662 | -0.721 | -3.023 | -1.365 | -1.849 |
| C13 | 0.985 | -0.790 | -0.661 | -3.132 | 1.880 | 2.690 |
| C14 | 2.191 | -0.672 | -0.008 | 2.704 | -5.611 | -11.128 |
| H15 | 1.257 | 0.699 | 2.925 | 1.776 | 0.926 | 3.188 |
| H16 | -0.689 | 0.496 | 1.992 | -1.961 | 1.030 | 1.567 |
| H17 | -2.496 | 1.259 | 0.319 | -0.918 | 1.558 | 5.465 |
| H18 | -3.238 | 0.583 | -0.952 | 0.231 | 0.402 | -0.177 |
| H19 | -0.595 | 2.167 | -0.915 | -1.809 | -0.890 | 0.379 |
| H20 | -2.032 | 2.829 | -1.378 | -1.878 | 1.177 | -0.151 |
| H21 | -1.894 | -3.263 | -1.219 | 2.972 | 1.593 | 1.928 |
| H22 | 0.782 | -1.185 | -1.581 | 0.392 | -1.027 | -2.337 |
| H23 | 3.170 | -1.130 | -0.557 | -2.456 | 1.182 | 0.991 |

# CP(C)C(=S)C[Si](C)(C)C

Energy above the relaxed shape: 1.474 eV

| atom | x (Å) | y (Å) | z (Å) | Fx (eV/Å) | Fy (eV/Å) | Fz (eV/Å) |
| --- | --- | --- | --- | --- | --- | --- |
| C1 | 2.533 | 2.785 | -0.127 | -2.472 | -1.156 | -1.586 |
| P2 | 1.489 | 1.324 | 0.522 | 0.051 | 1.560 | -1.209 |
| C3 | 2.747 | 0.010 | 0.532 | -2.006 | 0.770 | -0.148 |
| C4 | 0.574 | 0.960 | -1.055 | 0.218 | -3.305 | 2.154 |
| S5 | 0.030 | 2.009 | -2.100 | -0.480 | 1.456 | -1.206 |
| C6 | 0.128 | -0.543 | -1.099 | -4.171 | 4.391 | -1.274 |
| Si7 | -1.377 | -0.872 | 0.099 | -1.137 | 0.167 | -1.865 |
| C8 | -2.634 | 0.550 | 0.068 | 2.413 | 2.605 | -2.480 |
| C9 | -2.306 | -2.379 | -0.633 | 0.997 | -0.217 | -1.203 |
| C10 | -0.790 | -1.248 | 1.776 | -1.938 | 1.149 | 1.387 |
| H11 | 1.815 | 3.610 | -0.369 | 0.802 | -0.587 | 0.501 |
| H12 | 3.227 | 3.001 | 0.621 | 1.199 | 0.692 | 0.918 |
| H13 | 2.964 | 2.454 | -1.095 | 0.092 | 0.292 | 0.711 |
| H14 | 2.313 | -0.873 | 0.888 | -0.583 | -1.485 | 0.247 |
| H15 | 3.232 | -0.088 | -0.371 | 0.914 | -0.474 | -2.101 |
| H16 | 3.431 | 0.295 | 1.229 | 2.030 | 0.835 | 2.062 |
| H17 | 0.837 | -1.193 | -0.841 | 3.020 | -2.682 | 0.570 |
| H18 | -0.362 | -0.659 | -2.099 | 0.810 | -0.410 | 0.638 |
| H19 | -2.902 | 0.884 | -1.077 | 0.397 | -1.043 | 2.857 |
| H20 | -2.136 | 1.505 | 0.505 | -0.719 | -1.450 | -0.662 |
| H21 | -3.474 | 0.368 | 0.671 | -1.349 | -0.369 | 0.459 |
| H22 | -2.712 | -2.224 | -1.669 | 0.354 | 0.218 | 0.965 |
| H23 | -1.616 | -3.238 | -0.751 | -0.108 | 0.349 | 0.105 |
| H24 | -3.109 | -2.764 | -0.034 | -0.508 | 0.088 | 0.506 |
| H25 | -0.273 | -0.391 | 2.199 | 0.011 | 0.165 | 0.068 |
| H26 | -1.739 | -1.402 | 2.416 | 1.685 | -0.248 | -0.758 |
| H27 | -0.101 | -2.044 | 1.754 | 0.478 | -1.316 | 0.342 |

# CS(=O)(=O)/C=C(\CCl)C1CC1

Energy above the relaxed shape: 1.570 eV

| atom | x (Å) | y (Å) | z (Å) | Fx (eV/Å) | Fy (eV/Å) | Fz (eV/Å) |
| --- | --- | --- | --- | --- | --- | --- |
| C1 | -1.118 | -0.299 | 2.890 | -0.953 | -0.146 | 1.870 |
| S2 | -0.117 | 0.938 | 2.147 | 3.596 | -3.821 | 0.973 |
| O3 | -0.608 | 2.186 | 2.480 | -1.483 | 3.438 | 0.604 |
| O4 | 1.268 | 0.607 | 2.546 | -1.980 | 0.368 | -0.974 |
| C5 | -0.382 | 0.683 | 0.459 | 0.803 | -1.036 | -1.657 |
| C6 | 0.186 | -0.260 | -0.360 | 0.111 | 0.170 | 1.314 |
| C7 | 1.192 | -1.397 | 0.232 | -2.803 | 1.628 | -3.318 |
| Cl8 | 0.207 | -2.895 | 0.309 | 0.388 | 0.078 | 0.034 |
| C9 | -0.125 | -0.266 | -1.862 | 2.920 | -0.712 | 3.916 |
| C10 | -0.644 | 0.825 | -2.560 | 0.416 | 2.891 | -1.149 |
| C11 | 0.920 | 0.472 | -2.717 | -3.277 | 3.316 | 6.158 |
| H12 | -1.006 | -0.178 | 4.054 | -0.384 | -0.007 | -2.281 |
| H13 | -0.718 | -1.275 | 2.635 | 0.032 | -0.079 | -0.151 |
| H14 | -2.187 | -0.224 | 2.536 | 1.160 | 0.073 | 0.560 |
| H15 | -1.072 | 1.414 | 0.065 | -0.099 | 0.028 | -0.119 |
| H16 | 1.966 | -1.486 | -0.525 | 0.175 | -0.388 | 0.346 |
| H17 | 1.500 | -1.106 | 1.179 | 0.755 | 0.259 | 1.594 |
| H18 | -0.357 | -1.234 | -2.135 | -0.518 | -1.827 | -0.962 |
| H19 | -0.806 | 1.793 | -2.093 | -0.006 | -0.329 | 0.269 |
| H20 | -1.360 | 0.665 | -3.348 | 0.296 | -0.192 | -0.414 |
| H21 | 1.103 | 0.045 | -3.542 | 1.892 | -2.934 | -5.914 |
| H22 | 1.659 | 1.139 | -2.201 | -1.042 | -0.779 | -0.697 |